**Computed electron affinities of radicals (gas phase, 298.15 K, from a machine-learned potential, ±0.02 eV)**

{"radical": "C=CCC=C[C](O)S(C)=O", "anion": "C=CCC=C[C-](O)S(C)=O", "electron_affinity_ev": 1.332}
{"radical": "CC#CC(O)C=C[CH]C(=O)O", "anion": "CC#CC(O)C=C[CH-]C(=O)O", "electron_affinity_ev": 2.103}
{"radical": "C=CCC=CC([O])C1CCC1", "anion": "C=CCC=CC([O-])C1CCC1", "electron_affinity_ev": 2.235}
{"radical": "[CH2]S(=O)C(O)C=CCC=C", "anion": "C=CCC=CC(O)S([CH2-])=O", "electron_affinity_ev": 2.239}
{"radical": "C=CC([O])c1ccc(OC)cc1", "anion": "C=CC([O-])c1ccc(OC)cc1", "electron_affinity_ev": 2.350}
{"radical": "C=CC([O])c1ccco1", "anion": "C=CC([O-])c1ccco1", "electron_affinity_ev": 2.438}
{"radical": "C=CCC([O])C=CF", "anion": "C=CCC([O-])C=CF", "electron_affinity_ev": 2.484}
{"radical": "C=CC([O])c1ccncc1", "anion": "C=CC([O-])c1ccncc1", "electron_affinity_ev": 2.670}
{"radical": "CC#CC(O)C=CCC([O])=O", "anion": "CC#CC(O)C=CCC(=O)[O-]", "electron_affinity_ev": 3.917}